Isomers (calculated, isolated molecules, 298.15 K):

**C8H16O2S (±0.2 kcal/mol)**

isomer	enthalpy above the lowest of these (kcal/mol)
C[S@](=O)/C=C\OCC(C)(C)C	3.1
C[S@](=O)/C=C/OCC(C)(C)C	0.0

**C10H12ClNO2 (±0.6 kcal/mol)**

isomer	enthalpy above the lowest of these (kcal/mol)
N[C@H](Cc1ccccc1)C(=O)OCCl	10.2
N[C@H](Cl)C(=O)OCCc1ccccc1	6.9
CCN[C@H](C(=O)O)c1ccc(Cl)cc1	6.2
O=C(NCCl)OCCc1ccccc1	0.3
Cc1ccc([C@H](NCCl)C(=O)O)cc1	0.0